Computed positions (bohr), a relaxed molecule. Atoms in the order of the SMILES, hydrogens last

# C=C[C@@H](CF)N/C=C/N

Positions:
C1 -0.059 4.902 -1.639
C2 -0.048 3.462 0.424
C3 1.544 1.139 0.721
C4 3.540 1.633 2.708
F5 5.012 -0.522 3.027
N6 0.003 -0.984 1.565
C7 -1.749 -1.885 -0.237
C8 -1.940 -4.301 -0.946
N9 -3.955 -5.320 -2.356
H10 1.082 4.424 -3.268
H11 -1.207 6.587 -1.753
H12 -1.226 3.941 2.032
H13 2.502 0.739 -1.077
H14 2.665 2.062 4.523
H15 4.781 3.168 2.132
H16 1.134 -2.398 2.177
H17 -3.070 -0.481 -0.929
H18 -0.596 -5.688 -0.263
H19 -3.361 -6.509 -3.722
H20 -5.058 -3.969 -3.128

Double bonds: C1=C2, C7=C8

Angles: C1–C2–C3 124°, C2–C3–C4 109°, C2–C3–N6 110°, C4–C3–N6 108°, C3–C4–F5 109°, C3–N6–C7 115°, N6–C7–C8 124°, C7–C8–N9 125°

C3 [C@@H]: H13, C4, N6 clockwise seen from C2
C7=C8 E: N6 and N9 on opposite sides